Enthalpies of isomers (computed, isolated molecules, 298.15 K, ±0.5 kcal/mol)

C10H6BrNO2:

isomer: enthalpy above the lowest of these (kcal/mol)
- O=C(O)c1ccc2ccc(Br)nc2c1: 0.0
- O=[N+]([O-])c1cccc2ccc(Br)cc12: 77.9
- O=[N+]([O-])c1ccc2cccc(Br)c2c1: 74.4
- N#Cc1ccc(C(=O)CC(=O)Br)cc1: 25.8

C5H8O2:

- CO/C=C/[C@@H]1CO1: 50.3
- C[C@@H](C=O)[C@H]1CO1: 31.4
- C=CC1COOC1: 78.2
- CCC(=O)[C@@H]1CO1: 26.5
- CO[C@@H]1CCC1=O: 29.5
- C[C@@H]1C=CCOO1: 71.6
- carboxycyclobutane, O=C(O)C1CCC1: 0.0
- CO[C@@H]1C=COC1: 30.3
- C=C(C)COC=O: 7.8
- C=CC[C@@H]1COO1: 95.1
- C=COC[C@@H]1CO1: 50.0
- OC#CCCCO: 51.5